# Imine formation with methylamine with CN by substituent (calculated, isolated molecules, 298.15 K, machine-learned potential, ±0.6 kcal/mol)

substituent: molecule, product, reaction enthalpy (kcal/mol)
- carboxymethyl: O=C(O)CC(=O)CB(O)O, CN=C(CB(O)O)CC(=O)O + O, -2.5
- vinyl: C=CC(=O)CB(O)O, C=CC(CB(O)O)=NC + O, -1.9
- cyanomethyl: N#CCC(=O)CB(O)O, CN=C(CC#N)CB(O)O + O, -1.7
- methyl: CC(=O)CB(O)O, CN=C(C)CB(O)O + O, -1.4
- chloromethyl: O=C(CCl)CB(O)O, CN=C(CCl)CB(O)O + O, -0.8